Calculated bond strengths (isolated molecules, 298.15 K, some bonds left out, ±0.02 eV):

CC(C)(N)CC=O

bond	radicals formed	bond dissociation enthalpy (eV)
C-C	methyl radical, [CH3] + C[C](N)CC=O	3.539
C-N	C[C](C)CC=O + amino radical, [NH2]	3.727
C-C	C[C](C)N + [CH2]C=O	3.281
C-C	[CH2]C(C)(C)N + formyl radical, [CH]=O	3.645
C-H	[CH2]C(C)(N)CC=O + hydrogen atom, [H]	4.412
N-H	CC(C)([NH])CC=O + hydrogen atom, [H]	4.409
C-H	CC(C)(N)[CH]C=O + hydrogen atom, [H]	3.981
C-H	CC(C)(N)C[C]=O + hydrogen atom, [H]	3.863

C=Cc1ccc(C)[nH]1

bond	radicals formed	bond dissociation enthalpy (eV)
C-C	vinyl radical, [CH]=C + Cc1cc[c][nH]1	5.435
C-C	C=Cc1cc[c][nH]1 + methyl radical, [CH3]	4.820
C-H	[CH]=Cc1ccc(C)[nH]1 + hydrogen atom, [H]	4.804
C-H	C=[C]c1ccc(C)[nH]1 + hydrogen atom, [H]	4.492
C-H	C=Cc1[c]cc(C)[nH]1 + hydrogen atom, [H]	5.174
C-H	C=Cc1c[c]c(C)[nH]1 + hydrogen atom, [H]	5.179
C-H	[CH2]c1ccc(C=C)[nH]1 + hydrogen atom, [H]	3.680

CC(C)(C)C=CCCO

bond	radicals formed	bond dissociation enthalpy (eV)
C-C	methyl radical, [CH3] + C[C](C)C=CCCO	3.185
C-C	tert-butyl radical, C[C](C)C + [CH]=CCCO	4.267
C-C	[CH]=CC(C)(C)C + [CH2]CO	4.417
C-C	[CH2]C=CC(C)(C)C + [CH2]O	3.194
C-O	[CH2]CC=CC(C)(C)C + hydroxyl radical, [OH]	4.150
C-H	[CH2]C(C)(C)C=CCCO + hydrogen atom, [H]	4.455
C-H	CC(C)(C)[C]=CCCO + hydrogen atom, [H]	4.691
C-H	CC(C)(C)C=[C]CCO + hydrogen atom, [H]	4.675
C-H	CC(C)(C)C=C[CH]CO + hydrogen atom, [H]	3.820
C-H	CC(C)(C)C=CC[CH]O + hydrogen atom, [H]	4.110
O-H	CC(C)(C)C=CCC[O] + hydrogen atom, [H]	4.610

CC1CCC(N)(CN)C1

bond	radicals formed	bond dissociation enthalpy (eV)
C-C	methyl radical, [CH3] + NCC1(N)C[CH]CC1	3.740
C-N	CC1CC[C](CN)C1 + amino radical, [NH2]	3.698
C-C	CC1CC[C](N)C1 + [CH2]N	3.261
C-N	[CH2]C1(N)CCC(C)C1 + amino radical, [NH2]	3.773
C-H	[CH2]C1CCC(N)(CN)C1 + hydrogen atom, [H]	4.403
C-H	C[C]1CCC(N)(CN)C1 + hydrogen atom, [H]	4.096
C-H	CC1[CH]CC(N)(CN)C1 + hydrogen atom, [H]	4.196
C-H	CC1C[CH]C(N)(CN)C1 + hydrogen atom, [H]	4.198
N-H	CC1CCC([NH])(CN)C1 + hydrogen atom, [H]	4.328
C-H	CC1CCC(N)([CH]N)C1 + hydrogen atom, [H]	4.041
N-H	CC1CCC(N)(C[NH])C1 + hydrogen atom, [H]	4.318
C-H	CC1[CH]C(N)(CN)CC1 + hydrogen atom, [H]	4.238

FC(F)C1CCCOC1

bond	radicals formed	bond dissociation enthalpy (eV)
C-F	fluorine atom, [F] + F[CH]C1CCCOC1	5.247
C-C	F[CH]F + [CH]1CCCOC1	4.143
C-H	F[C](F)C1CCCOC1 + hydrogen atom, [H]	4.385
C-H	FC(F)[C]1CCCOC1 + hydrogen atom, [H]	4.335
C-H	FC(F)C1[CH]CCOC1 + hydrogen atom, [H]	4.309
C-H	FC(F)C1C[CH]COC1 + hydrogen atom, [H]	4.328
C-H	FC(F)C1CC[CH]OC1 + hydrogen atom, [H]	4.181
C-H	FC(F)C1[CH]OCCC1 + hydrogen atom, [H]	4.154

C=CCSC=CC1CC1

bond	radicals formed	bond dissociation enthalpy (eV)
C-C	vinyl radical, [CH]=C + [CH2]SC=CC1CC1	4.071
C-S	allyl radical, [CH2]C=C + [S]C=CC1CC1	2.277
C-S	C=CC[S] + [CH]=CC1CC1	3.792
C-C	[CH]=CSCC=C + [CH]1CC1	4.830
C-H	[CH]=CCSC=CC1CC1 + hydrogen atom, [H]	4.832
C-H	C=[C]CSC=CC1CC1 + hydrogen atom, [H]	4.748
C-H	C=C[CH]SC=CC1CC1 + hydrogen atom, [H]	3.577
C-H	C=CCS[C]=CC1CC1 + hydrogen atom, [H]	4.522
C-H	C=CCSC=[C]C1CC1 + hydrogen atom, [H]	4.664
C-H	C=CCSC=C[C]1CC1 + hydrogen atom, [H]	4.022
C-H	C=CCSC=CC1[CH]C1 + hydrogen atom, [H]	4.737

CCC(N)=S

bond	radicals formed	bond dissociation enthalpy (eV)
C-C	methyl radical, [CH3] + [CH2]C(N)=S	3.466
C-C	ethyl radical, [CH2]C + N[C]=S	3.648
C-N	CC[C]=S + amino radical, [NH2]	4.214
C-H	[CH2]CC(N)=S + hydrogen atom, [H]	4.396
C-H	C[CH]C(N)=S + hydrogen atom, [H]	3.814
N-H	CCC([NH])=S + hydrogen atom, [H]	4.114

C=C(C)SC

bond	radicals formed	bond dissociation enthalpy (eV)
C-C	C=[C]SC + methyl radical, [CH3]	4.074
C-S	C=[C]C + C[S]	3.550
C-S	C=C(C)[S] + methyl radical, [CH3]	2.912
C-H	[CH]=C(C)SC + hydrogen atom, [H]	4.806
C-H	[CH2]C(=C)SC + hydrogen atom, [H]	3.837
C-H	[CH2]SC(=C)C + hydrogen atom, [H]	4.069